**Conformers, computed (isolated molecules, atoms numbered as in the SMILES, hydrogens last, from a machine-learned potential, ±0.4 kJ/mol)**

C[C@]1(S(=O)(=O)c2ccc3c(c2)OCO3)C[C@@H](Cl)C[C@H](Cl)N1

conformer,shape,energy above the lowest (kJ/mol)
1,C1-C2-S3-O4 70°; C2-S3-C6-C7 98°; C1 on C2 axial; S3 on C2 equatorial; Cl17 on C16 equatorial; Cl20 on C19 axial,0.00
2,C1-C2-S3-O4 -60°; C2-S3-C6-C7 -85°; C1 on C2 axial; S3 on C2 equatorial; Cl17 on C16 equatorial; Cl20 on C19 axial,0.62
3,C1-C2-S3-O4 163°; C2-S3-C6-C7 -99°; C1 on C2 axial; S3 on C2 equatorial; Cl17 on C16 equatorial; Cl20 on C19 axial; hydrogen bond N21-H···O4 2.17 Å,23.71
4,C1-C2-S3-O4 178°; C2-S3-C6-C7 -93°,29.13
5,C1-C2-S3-O4 57°; C2-S3-C6-C7 -89°,29.56

O=C(O)c1cnnc2ccc3c(c12)CCNC3

conformer,shape,energy above the lowest (kJ/mol)
1,O1-C2-O3-H18 1°; O1-C2-C4-C5 -121°,0.00
2,O1-C2-O3-H18 2°; O1-C2-C4-C5 -119°,0.66
3,O1-C2-O3-H18 -1°; O1-C2-C4-C5 -65°,3.16
4,O1-C2-O3-H18 177°; O1-C2-C4-C5 -72°,15.83

CC(=O)CC(=O)NCF

conformer,shape,energy above the lowest (kJ/mol)
1,C1-C2-C4-C5 -138°; C2-C4-C5-O6 142°; C4-C5-N7-C8 175°; C5-N7-C8-F9 -86°; hydrogen bond N7-H···O3 1.98 Å,0.00
2,C1-C2-C4-C5 161°; C2-C4-C5-O6 -166°; C4-C5-N7-C8 175°; C5-N7-C8-F9 -93°; hydrogen bond N7-H···O3 1.92 Å,1.21
3,C1-C2-C4-C5 -80°; C2-C4-C5-O6 95°; C4-C5-N7-C8 -9°; C5-N7-C8-F9 -79°,8.20
4,C1-C2-C4-C5 50°; C2-C4-C5-O6 -107°; C4-C5-N7-C8 -20°; C5-N7-C8-F9 -79°,13.25

C=C/C(CNC(C)=O)=N/C

conformer,shape,energy above the lowest (kJ/mol)
1,C1-C2-C3-C4 0°; C2-C3-C4-N5 -80°; C3-C4-N5-C6 119°; C4-N5-C6-C7 -177°,0.00
2,C1-C2-C3-C4 4°; C2-C3-C4-N5 75°; C3-C4-N5-C6 104°; C4-N5-C6-C7 -174°,0.91
3,C1-C2-C3-C4 -3°; C2-C3-C4-N5 -76°; C3-C4-N5-C6 -109°; C4-N5-C6-C7 177°,1.07
4,C1-C2-C3-C4 169°; C2-C3-C4-N5 -60°; C3-C4-N5-C6 104°; C4-N5-C6-C7 -176°,9.69